# Computed isomers of C17H20N2O3S (isolated molecules, 298.15 K, machine-learned potential, ±0.3 kcal/mol)

isomer: relative enthalpy (kcal/mol)
O=S(=O)(c1cncnc1C#CC1CC1)[C@H]1COC[C@@H]2CCC[C@H]21: 5.1
O=S(=O)(c1cncnc1C#CC1CC1)[C@H]1COC[C@H]2CCC[C@H]21: 0.8
O=S(=O)(c1cncnc1C#CC1CC1)[C@H]1COC[C@@H]2CCC[C@@H]21: 0.7
O=S(=O)(c1cncnc1C#CC1CC1)[C@H]1COC[C@H]2CCC[C@@H]21: 0.0